# Conformers, computed (isolated molecules, atoms numbered as in the SMILES, hydrogens last, from a machine-learned potential, ±0.1 kcal/mol)

## C=CCS(=O)(=O)C/C(Cl)=C\c1nc(NC(=O)CC)nn1C(N)=O

conformer: shape | energy above the lowest (kcal/mol)
1: C1-C2-C3-S4 -117°; C2-C3-S4-O5 -47°; C3-S4-C7-C8 82°; S4-C7-C8-Cl9 -91°; C8-C10-C11-N12 0° | 0.00
2: C1-C2-C3-S4 -118°; C2-C3-S4-O5 -52°; C3-S4-C7-C8 152°; S4-C7-C8-Cl9 89°; C8-C10-C11-N12 -1° | 0.01
3: C1-C2-C3-S4 111°; C2-C3-S4-O5 60°; C3-S4-C7-C8 -62°; S4-C7-C8-Cl9 100°; C8-C10-C11-N12 -33° | 2.06
4: C1-C2-C3-S4 123°; C2-C3-S4-O5 -170°; C3-S4-C7-C8 -179°; S4-C7-C8-Cl9 93°; C8-C10-C11-N12 -27° | 2.24
5: C1-C2-C3-S4 -72°; C2-C3-S4-O5 178°; C3-S4-C7-C8 59°; S4-C7-C8-Cl9 76°; C8-C10-C11-N12 11° | 2.47

## FC(F)(F)OC[C@@H]1COCc2scnc21

1: F1-C2-O5-C6 -59°; C2-O5-C6-C7 179°; O5-C6-C7-C8 -66° | 0.00
2: F1-C2-O5-C6 -59°; C2-O5-C6-C7 -176°; O5-C6-C7-C8 -60° | 0.73
3: F1-C2-O5-C6 58°; C2-O5-C6-C7 171°; O5-C6-C7-C8 59° | 1.06
4: F1-C2-O5-C6 178°; C2-O5-C6-C7 -103°; O5-C6-C7-C8 -56° | 1.50

## COC(=O)/C=C/CN

1: C1-O2-C3-O4 0°; O2-C3-C5-C6 180°; C5-C6-C7-N8 0°; C6-C7-N8-H16 60° | 0.00
2: C1-O2-C3-O4 0°; O2-C3-C5-C6 179°; C5-C6-C7-N8 -5°; C6-C7-N8-H16 173° | 0.15
3: C1-O2-C3-O4 0°; O2-C3-C5-C6 0°; C5-C6-C7-N8 0°; C6-C7-N8-H16 59° | 0.59
4: C1-O2-C3-O4 0°; O2-C3-C5-C6 178°; C5-C6-C7-N8 125°; C6-C7-N8-H16 -68° | 0.74
5: C1-O2-C3-O4 0°; O2-C3-C5-C6 0°; C5-C6-C7-N8 -4°; C6-C7-N8-H16 -69° | 0.87

## COC(=O)/C=C\CN

1: C1-O2-C3-O4 0°; O2-C3-C5-C6 -168°; C5-C6-C7-N8 -79°; C6-C7-N8-H16 64° | 0.00
2: C1-O2-C3-O4 0°; O2-C3-C5-C6 -171°; C5-C6-C7-N8 160°; C6-C7-N8-H16 -72° | 0.16
3: C1-O2-C3-O4 0°; O2-C3-C5-C6 172°; C5-C6-C7-N8 -147°; C6-C7-N8-H16 -172° | 0.21

## CC(=O)[C@@H]1CCC[C@H](c2ccccc2)C1

1: C1-C2-C4-C5 -87°; C7-C8-C9-C10 115°; C2 on C4 equatorial; C9 on C8 equatorial | 0.00
2: C1-C2-C4-C5 -165°; C7-C8-C9-C10 117°; C2 on C4 equatorial; C9 on C8 equatorial | 0.08
3: C1-C2-C4-C5 -168°; C7-C8-C9-C10 116° | 5.52
4: C1-C2-C4-C5 -87°; C7-C8-C9-C10 116° | 5.52
5: C1-C2-C4-C5 -150°; C7-C8-C9-C10 124° | 6.34

## CC(C)c1ccc2ccc(C(C)(C)C)cc2n1

1: C1-C2-C4-C5 143°; C9-C10-C11-C12 -179° | 0.00
2: C1-C2-C4-C5 62°; C9-C10-C11-C12 60° | 0.26
3: C1-C2-C4-C5 125°; C9-C10-C11-C12 -120° | 0.72
4: C1-C2-C4-C5 62°; C9-C10-C11-C12 0° | 1.07